**Isomers of C13H19N5O3S (computed, isolated molecules, 298.15 K, from a machine-learned potential, ±0.3 kcal/mol)**

isomer,relative enthalpy (kcal/mol)
CN[C@](C#N)(C#C[C@H]1CSCN(/C(=N/O)[N+](=O)[O-])C1)C(C)C,0.0
CN[C@](C#N)(C#C[C@@H]1CSCN(/C(=N/O)[N+](=O)[O-])C1)C(C)C,0.6
CN[C@](C#N)(C#C[C@@H]1CSCN(/C(=N\O)[N+](=O)[O-])C1)C(C)C,1.4
CN[C@](C#N)(C#C[C@H]1CSCN(/C(=N\O)[N+](=O)[O-])C1)C(C)C,1.8